## Heats of reaction, computed (isolated molecules, 298.15 K, from a machine-learned potential, ±0.03 eV)

reaction: type | heat of reaction (eV) | Gibbs energy of reaction (eV)
- CS(=O)(=O)c1ccc(C(N)=O)s1 + nitric acid, O[N+](=O)[O-] → CS(=O)(=O)c1sc(C(N)=O)cc1[N+](=O)[O-] + water, O: nitration of the aromatic ring with nitric acid | -0.991 | -0.910
- CS(=O)(=O)c1ccc(C(N)=O)s1 + chlorine, ClCl → CS(=O)(=O)c1sc(C(N)=O)cc1Cl + hydrogen chloride, Cl: chlorination of the aromatic ring | -1.108 | -1.074
- CS(=O)(=O)c1ccc(C(N)=O)s1 + chlorine, ClCl → NC(=O)c1ccc(S(=O)(=O)CCl)s1 + hydrogen chloride, Cl: chlorination of a saturated carbon | -0.984 | -0.951
- CS(=O)(=O)c1ccc(C(N)=O)s1 + nitric acid, O[N+](=O)[O-] → CS(=O)(=O)c1cc([N+](=O)[O-])c(C(N)=O)s1 + water, O: nitration of the aromatic ring with nitric acid | -1.064 | -0.973